**Deprotonation enthalpies of O=CCC=NO, computed (isolated molecules, 298.15 K, from a machine-learned potential, ±1.8 kJ/mol)**

| ion formed | atom | deprotonation enthalpy (kJ/mol) |
| --- | --- | --- |
| O=C[CH-]C=NO | C | 1434 |
| O=CCC=N[O-] | O | 1477 |